Distorted molecules: calculated positions (nm) and forces (kJ/mol/nm, ±9); atoms in the order of the SMILES, hydrogens last

C1=C(c2ccco2)[C@H](Oc2ccccc2)CC1:

Energy above the relaxed shape: 84.5 kJ/mol

C1: at (-0.0629, 0.0568, -0.2795); force (-1577, 2132, -3333)
C2: at (-0.0400, -0.0281, -0.1866); force (817, -3105, 3337)
C3: at (-0.0828, -0.1677, -0.1722); force (-667, -1329, -26)
C4: at (-0.0726, -0.2649, -0.0720); force (-802, 564, -1819)
C5: at (-0.1449, -0.3829, -0.1170); force (667, 3842, -2371)
C6: at (-0.1897, -0.3471, -0.2435); force (-193, -1912, 1511)
O7: at (-0.1570, -0.2246, -0.2781); force (913, 1770, 518)
C8: at (0.0424, 0.0325, -0.0747); force (1871, -1045, -212)
O9: at (-0.0399, 0.0487, 0.0379); force (-685, 29, -517)
C10: at (0.0187, 0.0749, 0.1547); force (-549, 354, 1834)
C11: at (0.1533, 0.0976, 0.1760); force (1072, -357, -1316)
C12: at (0.2023, 0.1199, 0.3041); force (-183, 171, -149)
C13: at (0.1169, 0.1238, 0.4107); force (1658, 712, 2528)
C14: at (-0.0168, 0.1042, 0.3899); force (-1789, 295, 2759)
C15: at (-0.0681, 0.0819, 0.2684); force (-1082, -737, -2995)
C16: at (0.0974, 0.1628, -0.1351); force (-3204, 1125, 457)
C17: at (-0.0014, 0.1924, -0.2547); force (-269, -640, 851)
H18: at (-0.1295, 0.0349, -0.3661); force (723, 269, 660)
H19: at (-0.0233, -0.2491, 0.0198); force (367, 40, 779)
H20: at (-0.1547, -0.4729, -0.0713); force (-307, -2211, 1193)
H21: at (-0.2478, -0.4047, -0.3137); force (79, 164, -56)
H22: at (0.1295, -0.0352, -0.0450); force (-1023, 575, -340)
H23: at (0.2254, 0.0931, 0.0919); force (-596, 126, 660)
H24: at (0.3056, 0.1401, 0.3188); force (651, 4, -14)
H25: at (0.1576, 0.1480, 0.5160); force (-748, -502, -1816)
H26: at (-0.0892, 0.1093, 0.4757); force (900, -63, -818)
H27: at (-0.1768, 0.0649, 0.2510); force (999, 185, 200)
H28: at (0.1922, 0.1500, -0.1734); force (2009, -322, -605)
H29: at (0.0953, 0.2457, -0.0614); force (183, -534, -382)
H30: at (-0.0807, 0.2643, -0.2295); force (320, -73, -16)
H31: at (0.0484, 0.2254, -0.3430); force (447, 474, -503)

Bond to hydrogen, length, relaxed length, force on H away from its neighbour:
C1–H18 0.1114 0.1081 -998
C4–H19 0.1054 0.1076 856
C5–H20 0.1014 0.1076 2529
C6–H21 0.1078 0.1073 -94
C8–H22 0.1142 0.1092 -1209
C11–H23 0.1109 0.1080 -893
C12–H24 0.1063 0.1080 632
C13–H25 0.1155 0.1080 -2025
C14–H26 0.1124 0.1081 -1207
C15–H27 0.1114 0.1081 -1034
C16–H28 0.1030 0.1092 2113
C16–H29 0.1109 0.1088 -656
C17–H30 0.1100 0.1092 -282
C17–H31 0.1066 0.1089 772

COc1ccc([C@H](C=O)/C=C\N(C)C)cc1:

Energy above the relaxed shape: 506.9 kJ/mol

C1: at (0.0217, -0.5415, 0.1620); force (-3715, -4384, -2440)
O2: at (-0.0833, -0.5002, 0.0542); force (2989, 2384, 2308)
C3: at (-0.0735, -0.3537, 0.0394); force (-1715, -5602, -1442)
C4: at (-0.1569, -0.3144, -0.0587); force (5751, 8740, 4743)
C5: at (-0.1539, -0.1676, -0.0743); force (-4252, -5499, -3904)
C6: at (-0.0772, -0.0864, -0.0130); force (5519, 1631, 5930)
C7: at (-0.0646, 0.0569, -0.0353); force (1788, 2297, -1774)
C8: at (0.0518, 0.0815, -0.1487); force (1266, -927, 850)
O9: at (0.0310, 0.0876, -0.2692); force (538, 27, 2430)
C10: at (-0.0261, 0.1500, 0.0876); force (-582, -24, -4694)
C11: at (0.0293, 0.2730, 0.0743); force (-513, -2261, 1478)
N12: at (0.0790, 0.3255, -0.0399); force (-2769, 2474, -4244)
C13: at (0.1692, 0.4353, -0.0291); force (-59, -124, 1710)
C14: at (-0.0420, 0.3903, -0.1354); force (3417, 284, 2870)
C15: at (0.0147, -0.1420, 0.0944); force (-884, 2060, -2448)
C16: at (0.0139, -0.2772, 0.1079); force (2550, 814, 2670)
H17: at (-0.0179, -0.6627, 0.1602); force (1673, 3082, 409)
H18: at (0.1255, -0.5366, 0.1190); force (-1072, 366, 992)
H19: at (-0.0160, -0.5018, 0.2577); force (1083, 132, -438)
H20: at (-0.2190, -0.3630, -0.1065); force (-5489, -4907, -4287)
H21: at (-0.2247, -0.1418, -0.1531); force (247, 810, 154)
H22: at (-0.1488, 0.0766, -0.1005); force (-713, 1134, 469)
H23: at (0.1649, 0.0768, -0.0909); force (-2399, 144, -1785)
H24: at (-0.0704, 0.1231, 0.1745); force (-880, -713, 2660)
H25: at (0.0431, 0.3156, 0.1709); force (401, 1137, 511)
H26: at (0.1960, 0.4815, -0.1199); force (739, -468, -1413)
H27: at (0.2486, 0.3920, 0.0282); force (1117, 702, 215)
H28: at (0.1235, 0.5210, 0.0184); force (-154, 234, 1015)
H29: at (-0.0991, 0.3108, -0.1440); force (-2937, -3389, -909)
H30: at (0.0022, 0.4187, -0.2258); force (690, 347, -1144)
H31: at (-0.0969, 0.4693, -0.0882); force (147, 555, 561)
H32: at (0.0872, -0.0686, 0.1415); force (-963, -1290, -381)
H33: at (0.0871, -0.3207, 0.1796); force (-823, 238, -670)

Bond to hydrogen, length, relaxed length, force on H away from its neighbour:
C1–H17 0.1275 0.1085 -3455
C1–H18 0.1125 0.1092 -1353
C1–H19 0.1103 0.1092 -703
C4–H20 0.0922 0.1081 8505
C5–H21 0.1090 0.1081 -80
C7–H22 0.1083 0.1093 478
C8–H23 0.1271 0.1104 -2952
C10–H24 0.1012 0.1082 2859
C11–H25 0.1065 0.1088 970
C13–H26 0.1053 0.1088 1201
C13–H27 0.1071 0.1088 660
C13–H28 0.1081 0.1100 697
C14–H29 0.0983 0.1085 4528
C14–H30 0.1046 0.1088 1375
C14–H31 0.1072 0.1098 581
C15–H32 0.1134 0.1082 -1609
C16–H33 0.1113 0.1080 -1066